## Enthalpies of isomers of C5H8N2O2 (computed, gas phase, 298.15 K, machine-learned potential, ±0.8 kJ/mol)

isomer: relative enthalpy (kJ/mol)
- CC(=O)CC(=O)/N=C\N: 0
- CC(=O)CC(=O)/N=C/N: 4